Enthalpies of isomers (calculated, gas phase, 298.15 K)

C6H6FNO (±0.8 kJ/mol)

| isomer | ΔH relative to the lowest isomer listed (kJ/mol) |
| --- | --- |
| C=C[C@@H](F)O/C=C\C#N | 2 |
| C=C[C@@H](F)O/C=C/C#N | 0 |

C19H22N4 (±1.4 kJ/mol)

| isomer | ΔH relative to the lowest isomer listed (kJ/mol) |
| --- | --- |
| C[C@@H]1CCc2ccccc2[C@@H]1/C=C\[C@@H]1Cc2ncnnc2CN1 | 3 |
| C[C@@H]1CCc2ccccc2[C@@H]1/C=C\[C@H]1Cc2ncnnc2CN1 | 5 |
| C[C@@H]1CCc2ccccc2[C@@H]1/C=C/[C@H]1Cc2ncnnc2CN1 | 0 |
| C[C@@H]1CCc2ccccc2[C@@H]1/C=C/[C@@H]1Cc2ncnnc2CN1 | 4 |

C8H14O3Si (±0.9 kJ/mol)

| isomer | ΔH relative to the lowest isomer listed (kJ/mol) |
| --- | --- |
| C[Si](C)(C)/C=C/C(=O)CC(=O)O | 0 |
| C[Si](C)(C)/C=C\C(=O)CC(=O)O | 5 |

C8H15F (±1.7 kJ/mol)

| isomer | ΔH relative to the lowest isomer listed (kJ/mol) |
| --- | --- |
| C=C(C)[C@@H](F)CC(C)C | 56 |
| CC(C)[C@@H]1CCC[C@@H]1F | 2 |
| CC(C)[C@@H](F)CC1CC1 | 90 |
| FCCCCCC1CC1 | 114 |
| CC[C@@H]1CC[C@@H](CF)C1 | 18 |
| CCC[C@@H](F)C1CCC1 | 85 |
| CC(C)[C@@H]1CC[C@H](F)C1 | 0 |
| CC(C)(C)[C@@H]1C[C@H]1CF | 92 |